Distorted molecules, calculated positions (Å) and forces (kJ/mol/Å, ±0.9). Atoms in the order of the SMILES, hydrogens last

N#CCNC(=S)NCO

Energy above the relaxed shape: 55.6 kJ/mol

{"atoms": ["N", "C", "C", "N", "C", "S", "N", "C", "O", "H", "H", "H", "H", "H", "H", "H"],
 "positions": [[1.992, -3.538, 1.858], [1.289, -2.621, 1.812], [0.429, -1.376, 1.807], [0.377, -0.979, 0.366], [-0.266, 0.171, 0.042], [-0.992, 1.136, 1.187], [-0.258, 0.458, -1.286], [-0.809, 1.703, -1.779], [-0.054, 2.827, -1.43], [-0.608, -1.767, 2.062], [0.731, -0.682, 2.393], [0.553, -1.649, -0.364], [0.478, 0.044, -1.835], [-1.829, 1.777, -1.406], [-0.813, 1.647, -2.864], [-0.179, 2.948, -0.481]],
 "forces": [[-14.9, -3.9, -11.5], [-11.3, 119.8, 54.7], [-300.1, -698.6, -546.7], [2.2, 77.8, 122.4], [8.4, -4.4, -18.7], [-0.9, 3.5, 0.9], [-4.7, -0.5, 1.3], [0.4, -0.2, -2.7], [-0.2, -1.5, -3.6], [114.5, 82.2, 18.5], [199.1, 440.5, 355.0], [8.7, -17.5, 25.5], [0.2, 1.4, 0.8], [-0.5, 0.4, 0.1], [-0.5, 0.5, 0.7], [-0.3, 0.6, 3.5]]}

Bond to hydrogen, length, relaxed length, force on H away from its neighbour:
C3–H10 1.137 1.091 -128.5
C3–H11 0.957 1.088 599.5
N4–H12 1.006 1.006 -5.3
N7–H13 1.007 1.007 -0.9
C8–H14 1.089 1.089 0.5
C8–H15 1.086 1.086 -0.7
O9–H16 0.965 0.965 3.6

O=C(O)CNO

Energy above the relaxed shape: 20.9 kJ/mol

{"atoms": ["O", "C", "O", "C", "N", "O", "H", "H", "H", "H", "H"],
 "positions": [[-0.376, -1.701, -0.504], [-0.433, -0.562, -0.82], [-0.599, -0.13, -2.135], [-0.452, 0.557, 0.175], [0.285, 0.285, 1.441], [1.625, 0.035, 1.054], [-0.653, -0.941, -2.599], [-1.474, 0.86, 0.428], [0.04, 1.459, -0.288], [-0.053, -0.651, 1.709], [2.066, 0.667, 1.636]],
 "forces": [[19.9, -135.3, -3.3], [-66.7, 140.4, -81.6], [35.4, 64.7, 231.1], [125.2, 205.3, 21.4], [-177.7, -90.2, -102.4], [71.9, 44.0, 38.9], [-10.7, -125.8, -111.1], [10.5, -30.9, -11.2], [-55.4, -84.5, 41.5], [22.4, 44.1, 12.6], [25.1, -31.8, -36.1]]}

Bond to hydrogen, length, relaxed length, force on H away from its neighbour:
O3–H7 0.936 0.967 164.7
C4–H8 1.096 1.092 -20.9
C4–H9 1.127 1.086 -108.9
N5–H10 1.031 1.017 -44.1
O6–H11 0.966 0.959 -31.1

C=C/C(=C\[SiH3])C1CC1

Energy above the relaxed shape: 243.0 kJ/mol

{"atoms": ["C", "C", "C", "C", "Si", "C", "C", "C", "H", "H", "H", "H", "H", "H", "H", "H", "H", "H", "H", "H"],
 "positions": [[0.358, -1.666, -1.321], [-0.144, -1.588, -0.235], [-0.285, -0.185, 0.191], [-0.72, 0.795, -0.626], [-1.347, 0.636, -2.367], [0.101, 0.049, 1.612], [0.515, 1.393, 2.121], [1.549, 0.316, 1.94], [0.764, -1.265, -2.113], [0.467, -3.028, -1.648], [-0.453, -2.339, 0.484], [-0.771, 1.79, -0.193], [-2.255, 1.775, -2.616], [-2.081, -0.626, -2.573], [-0.261, 0.71, -3.368], [-0.415, -0.591, 2.317], [0.228, 1.657, 3.127], [0.533, 2.216, 1.424], [2.222, 0.415, 1.102], [1.971, -0.149, 2.818]],
 "forces": [[279.4, -1056.8, -675.9], [-387.8, 326.3, 842.0], [-60.8, 72.7, 120.9], [-3.8, -3.0, 8.6], [-3.6, 6.5, 4.5], [1.2, 14.2, -4.9], [0.3, 2.3, 4.6], [2.7, -2.1, 1.7], [166.6, 315.0, -309.0], [-16.5, 347.7, 56.5], [17.6, -18.5, -44.4], [4.9, 0.1, -2.2], [-0.3, -0.4, -1.1], [0.2, -1.6, -1.0], [0.5, -0.7, -0.7], [-1.7, -2.4, 1.5], [1.1, 0.2, -0.4], [-0.7, -0.8, 0.4], [1.0, 0.9, -0.4], [-0.4, 0.4, -0.7]]}

Bond to hydrogen, length, relaxed length, force on H away from its neighbour:
C1–H9 0.976 1.081 449.4
C1–H10 1.405 1.081 -351.5
C2–H11 1.085 1.085 -21.6
C4–H12 1.086 1.086 -1.0
Si5–H13 1.478 1.478 0.1
Si5–H14 1.474 1.474 1.4
Si5–H15 1.479 1.479 0.8
C6–H16 1.083 1.083 3.2
C7–H17 1.079 1.079 -0.6
C7–H18 1.079 1.079 -0.9
C8–H19 1.079 1.079 1.0
C8–H20 1.079 1.079 -0.9